Bond dissociation enthalpy by substituent (calculated, gas phase, 298.15 K, from a machine-learned potential, ±2 kJ/mol)

substituent	molecule	product	bond dissociation enthalpy (kJ/mol)
carboxy	COCCC(=S)OCC(=O)O	COCCC([O])=S + [CH2]C(=O)O	249
cyclopropyl	COCCC(=S)OCC1CC1	COCCC([O])=S + [CH2]C1CC1	259
H	COCCC(=S)OC	COCCC([O])=S + [CH3]	263
chloromethyl	COCCC(=S)OCCCl	COCCC([O])=S + [CH2]CCl	266
hydroxy	COCCC(=S)OCO	COCCC([O])=S + [CH2]O	286
acetyl	COCCC(=S)OCC(C)=O	COCCC([O])=S + [CH2]C(C)=O	239